Conformers, calculated (isolated molecules, atoms numbered as in the SMILES, hydrogens last, ±0.1 kcal/mol):

CP(C)[C@@H](O)CC1CCCC1

conformer: shape | energy above the lowest (kcal/mol)
1: C1-P2-C4-O5 68°; P2-C4-O5-H19 61°; P2-C4-C6-C7 179°; C4-C6-C7-C8 -65° | 0.00
2: C1-P2-C4-O5 -51°; P2-C4-O5-H19 71°; P2-C4-C6-C7 173°; C4-C6-C7-C8 -178° | 0.37
3: C1-P2-C4-O5 48°; P2-C4-O5-H19 175°; P2-C4-C6-C7 58°; C4-C6-C7-C8 175° | 0.50
4: C1-P2-C4-O5 175°; P2-C4-O5-H19 -45°; P2-C4-C6-C7 176°; C4-C6-C7-C8 -60° | 0.67
5: C1-P2-C4-O5 68°; P2-C4-O5-H19 60°; P2-C4-C6-C7 177°; C4-C6-C7-C8 -73° | 0.72

CP(C)[C@@H](O)Cc1ccc2cnoc2c1

1: C1-P2-C4-O5 52°; P2-C4-O5-H23 -178°; P2-C4-C6-C7 176°; C4-C6-C7-C8 94° | 0.00
2: C1-P2-C4-O5 63°; P2-C4-O5-H23 67°; P2-C4-C6-C7 -63°; C4-C6-C7-C8 95° | 0.12
3: C1-P2-C4-O5 169°; P2-C4-O5-H23 63°; P2-C4-C6-C7 -64°; C4-C6-C7-C8 -84° | 0.82
4: C1-P2-C4-O5 49°; P2-C4-O5-H23 -71°; P2-C4-C6-C7 166°; C4-C6-C7-C8 84° | 1.08
5: C1-P2-C4-O5 62°; P2-C4-O5-H23 -164°; P2-C4-C6-C7 -56°; C4-C6-C7-C8 101° | 1.33